# Calculated vibrations (gas phase, harmonic)

## Cc1ccc2ccc(C#N)nc2c1, C11H8N2

Vibrational wavenumbers, cm⁻¹: 82, 100, 119, 127, 222, 269, 273, 398, 401, 404, 451, 465, 482, 563, 597, 642, 666, 688, 765, 788, 797, 809, 861, 908, 964, 970, 982, 994, 1033, 1068, 1138, 1164, 1197, 1224, 1230, 1282, 1325, 1365, 1415, 1422, 1451, 1481, 1493, 1503, 1548, 1602, 1638, 1677, 2285, 3041, 3106, 3136, 3174, 3188, 3191, 3196, 3219
Zero-point energy: 422 kJ/mol
Entropy at 298.15 K (vibrations below 60 cm^-1 counted as 60): 419.1 J/(mol K)
Rotational constants (GHz): 2.083, 0.494, 0.400

## C[C@H]1C[C@H]2CC[C@H](CC=O)Cc3nncnc3[C@H]2C1, C15H21N3O

Vibrational wavenumbers, cm⁻¹: 43, 50, 78, 90, 108, 120, 132, 178, 188, 212, 235, 262, 266, 302, 322, 327, 363, 383, 419, 425, 440, 489, 516, 536, 562, 626, 651, 682, 709, 741, 775, 804, 823, 839, 864, 874, 891, 908, 921, 937, 944, 968, 980, 989, 1006, 1034, 1053, 1066, 1074, 1076, 1097, 1111, 1133, 1135, 1149, 1166, 1186, 1201, 1212, 1233, 1252, 1259, 1262, 1277, 1288, 1300, 1312, 1327, 1335, 1343, 1351, 1357, 1368, 1386, 1389, 1393, 1395, 1407, 1410, 1414, 1428, 1450, 1459, 1488, 1494, 1496, 1500, 1505, 1506, 1510, 1566, 1586, 1780, 2918, 3006, 3011, 3020, 3021, 3026, 3027, 3029, 3035, 3050, 3060, 3063, 3065, 3082, 3088, 3090, 3103, 3110, 3116, 3128, 3199
Zero-point energy: 908 kJ/mol
Entropy at 298.15 K (vibrations below 60 cm^-1 counted as 60): 543.7 J/(mol K)
Rotational constants (GHz): 0.583, 0.292, 0.226

## C[C@H]1C[C@H]2CC[C@H](CC=O)Cc3nncnc3[C@@H]2C1, C15H21N3O

Vibrational wavenumbers, cm⁻¹: 38, 45, 68, 89, 113, 126, 139, 171, 198, 211, 228, 232, 252, 301, 305, 333, 356, 387, 417, 422, 450, 492, 503, 555, 564, 626, 647, 655, 685, 720, 751, 809, 826, 857, 862, 880, 905, 923, 930, 939, 959, 967, 973, 987, 1029, 1036, 1040, 1060, 1076, 1092, 1094, 1116, 1131, 1139, 1158, 1179, 1181, 1190, 1209, 1230, 1232, 1265, 1274, 1277, 1295, 1300, 1310, 1316, 1329, 1344, 1355, 1356, 1365, 1383, 1390, 1394, 1399, 1407, 1409, 1417, 1421, 1450, 1457, 1488, 1491, 1499, 1501, 1503, 1506, 1508, 1566, 1584, 1776, 2934, 2997, 3007, 3010, 3016, 3018, 3024, 3028, 3044, 3046, 3058, 3064, 3066, 3070, 3085, 3086, 3101, 3109, 3124, 3132, 3200
Zero-point energy: 907 kJ/mol
Entropy at 298.15 K (vibrations below 60 cm^-1 counted as 60): 546.3 J/(mol K)
Rotational constants (GHz): 0.649, 0.256, 0.203